Heats of reaction, computed (gas phase, 298.15 K, ±3 kJ/mol):

| reaction | type | heat of reaction (kJ/mol) |
| --- | --- | --- |
| CNC(=O)c1cc(C(F)(F)F)ccc1[N+](=O)[O-] + O ⇌ CNC(=O)c1cccc(C(F)(F)F)c1 + O[N+](=O)[O-] | reverse of the nitration of the aromatic ring with nitric acid | 97.2 |
| O=C(NCCl)c1cccc(C(F)(F)F)c1 + Cl ⇌ CNC(=O)c1cccc(C(F)(F)F)c1 + ClCl | reverse of the chlorination of a saturated carbon | 120.8 |
| CNC=O + Cc1cccc(C(F)(F)F)c1 ⇌ CNC(=O)c1cccc(C(F)(F)F)c1 + C | reverse of the exchange of groups with methane | -32.2 |
| CNC(=O)c1cccc(C(F)(F)F)c1[N+](=O)[O-] + O ⇌ CNC(=O)c1cccc(C(F)(F)F)c1 + O[N+](=O)[O-] | reverse of the nitration of the aromatic ring with nitric acid | 81.1 |
| NC(=O)c1cccc(C(=O)NCCl)c1 + Cl ⇌ CNC(=O)c1cccc(C(N)=O)c1 + ClCl | reverse of the chlorination of a saturated carbon | 123.2 |
| CNC=O + Cc1cccc(C(N)=O)c1 ⇌ CNC(=O)c1cccc(C(N)=O)c1 + C | reverse of the exchange of groups with methane | -36.3 |
| CNC(=O)c1ccc([N+](=O)[O-])c(C(N)=O)c1 + O ⇌ CNC(=O)c1cccc(C(N)=O)c1 + O[N+](=O)[O-] | reverse of the nitration of the aromatic ring with nitric acid | 99.2 |
| CNC(=O)c1cc(Cl)cc(C(N)=O)c1 + Cl ⇌ CNC(=O)c1cccc(C(N)=O)c1 + ClCl | reverse of the chlorination of the aromatic ring | 119.6 |
| CNC(=O)c1cccc(C(C)C)c1 ⇌ CNC(=O)c1cccc(C2CC2)c1 + [H][H] | reverse of the opening of the three-membered ring with hydrogen | 152.4 |
| CNC(=O)c1cc(C2CC2)cc([N+](=O)[O-])c1 + O ⇌ CNC(=O)c1cccc(C2CC2)c1 + O[N+](=O)[O-] | reverse of the nitration of the aromatic ring with nitric acid | 128.1 |
| CNC=O + Cc1cccc(C2CC2)c1 ⇌ CNC(=O)c1cccc(C2CC2)c1 + C | reverse of the exchange of groups with methane | -37.0 |
| CNC(=O)c1cc(Cl)cc(C2CC2)c1 + Cl ⇌ CNC(=O)c1cccc(C2CC2)c1 + ClCl | reverse of the chlorination of the aromatic ring | 123.0 |
| CNC(=O)c1cccc(C(O)C#N)c1 ⇌ CNC(=O)c1cccc(C=O)c1 + C#N | reverse of the addition of hydrogen cyanide to the carbonyl group | 37.1 |
| CNC(=O)c1cc(Cl)cc(C=O)c1 + Cl ⇌ CNC(=O)c1cccc(C=O)c1 + ClCl | reverse of the chlorination of the aromatic ring | 118.3 |
| CNC(=O)c1cccc(C(O)O)c1 ⇌ CNC(=O)c1cccc(C=O)c1 + O | reverse of the hydration of the carbonyl group | 14.8 |
| C=O + CNC(=O)c1cccc(C)c1 ⇌ CNC(=O)c1cccc(C=O)c1 + C | reverse of the exchange of groups with methane | -52.2 |
| CNC(=O)c1ccc(Cl)c(CO)c1 + Cl ⇌ CNC(=O)c1cccc(CO)c1 + ClCl | reverse of the chlorination of the aromatic ring | 125.0 |
| O=C(NCCl)c1cccc(CO)c1 + Cl ⇌ CNC(=O)c1cccc(CO)c1 + ClCl | reverse of the chlorination of a saturated carbon | 123.3 |
| CNC(=O)c1ccc([N+](=O)[O-])c(CO)c1 + O ⇌ CNC(=O)c1cccc(CO)c1 + O[N+](=O)[O-] | reverse of the nitration of the aromatic ring with nitric acid | 121.2 |
| CNC(=O)c1cc(CO)cc([N+](=O)[O-])c1 + O ⇌ CNC(=O)c1cccc(CO)c1 + O[N+](=O)[O-] | reverse of the nitration of the aromatic ring with nitric acid | 125.4 |
| CN + O=C(O)c1cccc(Cc2ccccc2)c1 ⇌ CNC(=O)c1cccc(Cc2ccccc2)c1 + O | reverse of the hydrolysis of the C(=O)-N bond | -24.8 |
| CNC(=O)c1cccc(C)c1 + Cc1ccccc1 ⇌ CNC(=O)c1cccc(Cc2ccccc2)c1 + C | reverse of the exchange of groups with methane | -12.5 |
| CNC(=O)c1ccc(Cl)c(Cc2ccccc2)c1 + Cl ⇌ CNC(=O)c1cccc(Cc2ccccc2)c1 + ClCl | reverse of the chlorination of the aromatic ring | 126.2 |
| CNC(=O)c1cccc(Cc2ccccc2[N+](=O)[O-])c1 + O ⇌ CNC(=O)c1cccc(Cc2ccccc2)c1 + O[N+](=O)[O-] | reverse of the nitration of the aromatic ring with nitric acid | 118.6 |
| CN + O=C(O)c1cccc(Cl)c1 ⇌ CNC(=O)c1cccc(Cl)c1 + O | reverse of the hydrolysis of the C(=O)-N bond | -24.7 |
| CNC(=O)c1cc(Cl)cc([N+](=O)[O-])c1 + O ⇌ CNC(=O)c1cccc(Cl)c1 + O[N+](=O)[O-] | reverse of the nitration of the aromatic ring with nitric acid | 119.7 |
| CNC(=O)c1cc(Cl)cc(Cl)c1 + Cl ⇌ CNC(=O)c1cccc(Cl)c1 + ClCl | reverse of the chlorination of the aromatic ring | 118.3 |
| O=C(NCCl)c1cccc(Cl)c1 + Cl ⇌ CNC(=O)c1cccc(Cl)c1 + ClCl | reverse of the chlorination of a saturated carbon | 121.6 |
| CNC(=O)c1cc(F)ccc1[N+](=O)[O-] + O ⇌ CNC(=O)c1cccc(F)c1 + O[N+](=O)[O-] | reverse of the nitration of the aromatic ring with nitric acid | 99.8 |
| CNC(=O)c1cc(F)ccc1Cl + Cl ⇌ CNC(=O)c1cccc(F)c1 + ClCl | reverse of the chlorination of the aromatic ring | 110.4 |
| CNC(=O)c1ccc(Cl)c(F)c1 + Cl ⇌ CNC(=O)c1cccc(F)c1 + ClCl | reverse of the chlorination of the aromatic ring | 111.1 |
| CNC(=O)c1cccc(F)c1[N+](=O)[O-] + O ⇌ CNC(=O)c1cccc(F)c1 + O[N+](=O)[O-] | reverse of the nitration of the aromatic ring with nitric acid | 86.8 |
| CNC(=O)c1ccc([N+](=O)[O-])c(N)c1 + O ⇌ CNC(=O)c1cccc(N)c1 + O[N+](=O)[O-] | reverse of the nitration of the aromatic ring with nitric acid | 132.6 |
| CN + Nc1cccc(C(=O)O)c1 ⇌ CNC(=O)c1cccc(N)c1 + O | reverse of the hydrolysis of the C(=O)-N bond | -24.5 |
| CNC=O + Cc1cccc(N)c1 ⇌ CNC(=O)c1cccc(N)c1 + C | reverse of the exchange of groups with methane | -37.5 |
| CNC(=O)c1ccc(Cl)c(N)c1 + Cl ⇌ CNC(=O)c1cccc(N)c1 + ClCl | reverse of the chlorination of the aromatic ring | 127.4 |
| CNC(=O)c1cccc(NC(C)=O)c1Cl + Cl ⇌ CNC(=O)c1cccc(NC(C)=O)c1 + ClCl | reverse of the chlorination of the aromatic ring | 109.1 |
| CNC(=O)c1ccc([N+](=O)[O-])c(NC(C)=O)c1 + O ⇌ CNC(=O)c1cccc(NC(C)=O)c1 + O[N+](=O)[O-] | reverse of the nitration of the aromatic ring with nitric acid | 125.7 |
| CNC(=O)c1cc(NC(C)=O)ccc1[N+](=O)[O-] + O ⇌ CNC(=O)c1cccc(NC(C)=O)c1 + O[N+](=O)[O-] | reverse of the nitration of the aromatic ring with nitric acid | 104.4 |
| CNC(=O)c1cccc(NC(=O)CCl)c1 + Cl ⇌ CNC(=O)c1cccc(NC(C)=O)c1 + ClCl | reverse of the chlorination of a saturated carbon | 112.4 |
| CNC(=O)c1cc(Cl)cc(OC(C)=O)c1 + Cl ⇌ CNC(=O)c1cccc(OC(C)=O)c1 + ClCl | reverse of the chlorination of the aromatic ring | 121.4 |
| CC + CNC(=O)c1cccc(OC=O)c1 ⇌ CNC(=O)c1cccc(OC(C)=O)c1 + C | reverse of the exchange of groups with methane | -41.4 |
| CC(=O)Oc1cccc(C(=O)O)c1 + CN ⇌ CNC(=O)c1cccc(OC(C)=O)c1 + O | reverse of the hydrolysis of the C(=O)-N bond | -24.7 |
| CNC(=O)c1cccc(OC(=O)CCl)c1 + Cl ⇌ CNC(=O)c1cccc(OC(C)=O)c1 + ClCl | reverse of the chlorination of a saturated carbon | 96.5 |
| CNC(=O)c1cccc(S(C)(=O)=O)c1[N+](=O)[O-] + O ⇌ CNC(=O)c1cccc(S(C)(=O)=O)c1 + O[N+](=O)[O-] | reverse of the nitration of the aromatic ring with nitric acid | 83.7 |
| CNC(=O)c1ccc(Cl)c(S(C)(=O)=O)c1 + Cl ⇌ CNC(=O)c1cccc(S(C)(=O)=O)c1 + ClCl | reverse of the chlorination of the aromatic ring | 107.4 |
| CNC(=O)c1cccc(S(=O)(=O)CCl)c1 + Cl ⇌ CNC(=O)c1cccc(S(C)(=O)=O)c1 + ClCl | reverse of the chlorination of a saturated carbon | 96.2 |
| CNC=O + Cc1cccc(S(C)(=O)=O)c1 ⇌ CNC(=O)c1cccc(S(C)(=O)=O)c1 + C | reverse of the exchange of groups with methane | -34.0 |